Computed geometry (isolated molecules, Å, at the energy minimum):

O=C(C[C@@H]1CO1)O/N=C\c1cccs1, C9H9NO3S

23
C9H9NO3S
S 0.137 -1.632 1.510
N -0.234 1.680 1.178
C 0.595 0.862 -3.476
H -1.504 0.772 -4.120
H 1.194 -0.352 -1.810
C -0.229 -0.827 3.911
C -0.290 1.057 2.298
H -0.426 1.824 -5.174
C -0.059 -2.226 3.995
C -0.501 1.056 -4.416
H -0.473 1.720 3.135
H 1.461 1.507 -3.567
H 0.307 -3.829 2.532
C 0.354 0.273 -2.119
O -0.003 0.751 0.139
C -0.149 -0.346 2.622
C 0.149 1.350 -1.085
H -0.526 -0.370 -2.139
H -0.086 -2.790 4.914
O 0.413 -0.037 -4.569
C 0.148 -2.788 2.763
O 0.125 2.525 -1.282
H -0.403 -0.181 4.760

Rotational constants (GHz): 1.483, 0.277, 0.237

O=C(CCCO)O/N=C/Cl, C5H8ClNO3

18
C5H8ClNO3
O -0.626 -1.530 -0.438
N 1.793 -1.749 -1.375
C -1.737 0.980 0.399
C -1.268 0.989 1.846
O 1.255 -0.464 -1.135
H -2.299 1.895 0.213
C -0.036 -0.520 -0.678
H -0.716 1.905 2.052
H 3.559 -0.659 -1.578
H -2.133 0.964 2.515
C -0.578 0.882 -0.581
Cl 3.964 -2.986 -1.958
H -0.761 -0.891 1.849
H 0.234 1.559 -0.316
H -0.902 1.151 -1.589
C 3.034 -1.604 -1.597
O -0.367 -0.065 2.141
H -2.416 0.143 0.231

Rotational constants (GHz): 3.202, 0.406, 0.392

O=C(CCCO)O/N=C\Cl, C5H8ClNO3

18
C5H8ClNO3
C -1.947 -1.624 -0.137
C 0.258 0.737 -0.145
O -1.933 -0.832 1.037
H 0.908 -0.481 -1.716
H -1.078 -1.751 -2.079
H -2.971 -1.816 -0.468
C 0.250 -0.592 -0.852
Cl 4.080 1.218 1.489
O 1.498 0.919 0.421
H 2.943 3.227 2.109
N 1.604 2.146 1.078
H 0.715 -1.330 -0.198
H -1.508 -2.579 0.153
H -1.674 -0.148 -1.683
C 2.759 2.309 1.575
H -2.127 0.077 0.791
C -1.148 -1.014 -1.278
O -0.628 1.536 -0.097

Rotational constants (GHz): 2.652, 0.466, 0.448

O=C(CCCO)O/N=C\c1ccncc1, C10H12N2O3

27
C10H12N2O3
H 0.304 2.805 -1.169
H -2.033 3.355 -1.621
H 1.006 0.035 0.403
C 0.905 -2.120 0.607
N 3.385 -2.080 -0.703
O -2.588 0.816 1.294
C 1.606 -3.296 0.353
O 0.080 2.213 0.734
N -1.451 -1.536 1.204
C -2.054 0.493 0.272
O -1.343 -0.653 0.098
C 2.716 -0.956 -0.429
C 2.824 -3.225 -0.312
H 1.210 -4.255 0.659
H -0.452 -2.964 2.112
H -3.037 1.153 -1.457
H 3.193 -0.035 -0.737
C -0.373 -2.209 1.338
H -0.524 2.326 1.473
C -0.360 3.039 -0.337
C 1.483 -0.914 0.210
H -0.227 4.095 -0.090
H -1.312 0.882 -1.693
C -1.802 2.769 -0.731
H -2.477 3.100 0.060
C -2.053 1.291 -1.007
H 3.376 -4.129 -0.534

Rotational constants (GHz): 1.072, 0.366, 0.299

O=C(CCCl)O/N=C/C(F)(F)F, C5H5ClF3NO2

17
C5H5ClF3NO2
C 1.227 1.023 0.044
H 0.761 -0.534 -1.335
Cl 3.143 -2.159 -1.576
H 3.141 0.184 -1.731
H -2.285 1.664 1.208
C -3.229 -0.295 0.736
C 1.443 -0.360 -0.505
C -2.089 0.681 0.794
O -0.039 1.348 0.494
H 3.571 -0.373 -0.113
F -4.225 0.218 0.008
H 1.183 -1.096 0.254
F -2.886 -1.459 0.211
F -3.703 -0.511 1.966
C 2.885 -0.513 -0.941
O 2.059 1.874 0.129
N -0.959 0.308 0.357

Rotational constants (GHz): 1.353, 0.297, 0.255

O=C(CCCl)O/N=C\CF, C5H7ClFNO2

17
C5H7ClFNO2
O 0.270 -0.787 -0.305
H -2.934 0.320 1.882
H -0.059 1.297 1.438
O -1.161 -1.588 1.150
H -1.654 0.277 3.094
C -0.972 0.804 1.109
N 0.830 0.423 -0.786
H 2.148 0.992 -2.171
Cl -2.406 2.463 2.683
C 1.959 -1.226 -2.227
F 2.888 -1.119 -3.241
C 1.648 0.145 -1.720
C -0.659 -0.605 0.689
H 1.063 -1.707 -2.616
H -1.321 1.369 0.246
H 2.372 -1.848 -1.433
C -2.013 0.789 2.208

Rotational constants (GHz): 3.179, 0.358, 0.324